Computed dissociation curves (isolated molecules, molecules kept rigid in the shapes that they have in contact, zero with the same shapes far apart, from a machine-learned potential, ±0.4 kJ/mol)

O=C(F)CCO and CC(C)=O, H···O

| distance (Å) | interaction energy (kJ/mol) |
| --- | --- |
| 1.45 | -17.7 |
| 1.65 | -39.2 |
| 1.85 | -43.9 |
| 2.05 | -41.4 |
| 2.25 | -36.5 |
| 2.55 | -28.5 |
| 2.85 | -21.6 |
| 3.35 | -13.6 |
| 3.85 | -8.8 |
| 4.85 | -4.1 |
| 5.85 | -2.1 |
| 7.85 | -0.8 |

OCC(Br)Br and CC(N)=O, H···O

| distance (Å) | interaction energy (kJ/mol) |
| --- | --- |
| 1.37 | -20.7 |
| 1.57 | -49.4 |
| 1.77 | -55.5 |
| 1.97 | -52.1 |
| 2.17 | -45.4 |
| 2.47 | -34.6 |
| 2.77 | -25.6 |
| 3.27 | -15.5 |
| 3.77 | -9.7 |
| 4.77 | -4.3 |
| 5.77 | -2.2 |
| 7.77 | -0.8 |